Calculated enthalpies of homolysis (isolated molecules, 298.15 K, ±0.6 kcal/mol):

CSC1CCCCCC1SCc1ccncn1

bond: radicals formed | enthalpy of homolysis (kcal/mol)
- C-S: [CH3] + [S]C1CCCCCC1SCc1ccncn1 | 71.6
- C-S: C[S] + [CH]1CCCCCC1SCc1ccncn1 | 67.0
- C-S: CSC1[CH]CCCCC1 + [S]Cc1ccncn1 | 71.3
- C-S: CSC1CCCCCC1[S] + [CH2]c1ccncn1 | 63.2
- C-C: [CH2]SC1CCCCCC1SC + [c]1ccncn1 | 92.9
- C-H: [CH2]SC1CCCCCC1SCc1ccncn1 + [H] | 94.1
- C-H: CS[C]1CCCCCC1SCc1ccncn1 + [H] | 86.2
- C-H: CSC1[CH]CCCCC1SCc1ccncn1 + [H] | 95.2
- C-H: CSC1C[CH]CCCC1SCc1ccncn1 + [H] | 96.9
- C-H: CSC1CC[CH]CCC1SCc1ccncn1 + [H] | 98.3
- C-H: CSC1CCC[CH]CC1SCc1ccncn1 + [H] | 97.3
- C-H: CSC1CCCC[CH]C1SCc1ccncn1 + [H] | 94.9
- C-H: CSC1CCCCC[C]1SCc1ccncn1 + [H] | 89.3
- C-H: CSC1CCCCCC1S[CH]c1ccncn1 + [H] | 87.0
- C-H: CSC1CCCCCC1SCc1[c]cncn1 + [H] | 114.3
- C-H: CSC1CCCCCC1SCc1c[c]ncn1 + [H] | 107.1
- C-H: CSC1CCCCCC1SCc1ccn[c]n1 + [H] | 108.7

C=CCC#CCC(N)=O

- C-C: [CH]=C + [CH2]C#CCC(N)=O | 89.5
- C-C: [CH2]C=C + [C]#CCC(N)=O | 110.6
- C-C: [C]#CCC=C + [CH2]C(N)=O | 122.3
- C-C: [CH2]C#CCC=C + N[C]=O | 76.9
- C-N: C=CCC#CC[C]=O + [NH2] | 101.0
- C-H: [CH]=CCC#CCC(N)=O + [H] | 112.1
- C-H: C=[C]CC#CCC(N)=O + [H] | 109.2
- C-H: C=C[CH]C#CCC(N)=O + [H] | 78.8
- C-H: C=CCC#C[CH]C(N)=O + [H] | 85.9
- N-H: C=CCC#CCC([NH])=O + [H] | 114.7

CCc1nsnc1NCc1cc(C(C)=O)ccc1C

- C-C: [CH3] + [CH2]c1nsnc1NCc1cc(C(C)=O)ccc1C | 77.6
- C-C: [CH2]C + CC(=O)c1ccc(C)c(CNc2[c]nsn2)c1 | 104.8
- C-N: CCc1[c]nsn1 + CC(=O)c1ccc(C)c(C[NH])c1 | 106.0
- C-N: CCc1nsnc1[NH] + [CH2]c1cc(C(C)=O)ccc1C | 62.8
- C-C: [CH2]Nc1nsnc1CC + CC(=O)c1c[c]c(C)cc1 | 95.2
- C-C: CCc1nsnc1NCc1c[c]ccc1C + C[C]=O | 98.6
- C-C: CCc1nsnc1NCc1cc([C]=O)ccc1C + [CH3] | 85.1
- C-C: CCc1nsnc1NCc1[c]ccc(C(C)=O)c1 + [CH3] | 102.9
- C-H: [CH2]Cc1nsnc1NCc1cc(C(C)=O)ccc1C + [H] | 101.9
- C-H: C[CH]c1nsnc1NCc1cc(C(C)=O)ccc1C + [H] | 86.6
- N-H: CCc1nsnc1[N]Cc1cc(C(C)=O)ccc1C + [H] | 88.7
- C-H: CCc1nsnc1N[CH]c1cc(C(C)=O)ccc1C + [H] | 79.9
- C-H: CCc1nsnc1NCc1[c]c(C(C)=O)ccc1C + [H] | 112.3
- C-H: [CH2]C(=O)c1ccc(C)c(CNc2nsnc2CC)c1 + [H] | 96.5
- C-H: CCc1nsnc1NCc1cc(C(C)=O)[c]cc1C + [H] | 111.9
- C-H: CCc1nsnc1NCc1cc(C(C)=O)c[c]c1C + [H] | 112.6
- C-H: [CH2]c1ccc(C(C)=O)cc1CNc1nsnc1CC + [H] | 88.9

Clc1cc(-c2ccccc2)[nH]n1

- C-Cl: [Cl] + [c]1cc(-c2ccccc2)[nH]n1 | 99.9
- C-C: Clc1c[c][nH]n1 + [c]1ccccc1 | 125.8
- C-H: Clc1[c]c(-c2ccccc2)[nH]n1 + [H] | 121.8
- C-H: Clc1cc(-c2[c]cccc2)[nH]n1 + [H] | 112.0
- C-H: Clc1cc(-c2c[c]ccc2)[nH]n1 + [H] | 112.9
- C-H: Clc1cc(-c2cc[c]cc2)[nH]n1 + [H] | 113.2
- N-H: ClC1=N[N]C(c2ccccc2)=C1 + [H] | 98.5

CC(C)n1nc(CC(=O)c2nc[nH]n2)nc1O

- C-C: [CH3] + C[CH]n1nc(CC(=O)c2nc[nH]n2)nc1O | 84.6
- C-N: C[CH]C + O=C(CC1=N[N]C(O)=N1)c1nc[nH]n1 | 86.9
- C-C: CC(C)n1n[c]nc1O + [CH2]C(=O)c1nc[nH]n1 | 103.3
- C-C: [CH2]c1nc(O)n(C(C)C)n1 + O=[C]c1nc[nH]n1 | 75.6
- C-C: CC(C)n1nc(C[C]=O)nc1O + [c]1nc[nH]n1 | 101.9
- C-O: CC(C)n1[c]nc(CC(=O)c2nc[nH]n2)n1 + [OH] | 120.7
- C-H: [CH2]C(C)n1nc(CC(=O)c2nc[nH]n2)nc1O + [H] | 103.3
- C-H: C[C](C)n1nc(CC(=O)c2nc[nH]n2)nc1O + [H] | 95.3
- C-H: CC(C)n1nc([CH]C(=O)c2nc[nH]n2)nc1O + [H] | 89.0
- C-H: CC(C)n1nc(CC(=O)c2n[c][nH]n2)nc1O + [H] | 118.4
- N-H: CC(C)n1nc(CC(=O)C2=N[N]C=N2)nc1O + [H] | 108.6
- O-H: CC(C)n1nc(CC(=O)c2nc[nH]n2)nc1[O] + [H] | 82.6

COc1[nH]nnc1O

- C-O: [CH3] + [O]c1[nH]nnc1O | 48.3
- C-O: C[O] + Oc1[c][nH]nn1 | 106.2
- C-O: COc1[c]nn[nH]1 + [OH] | 115.4
- C-H: [CH2]Oc1[nH]nnc1O + [H] | 98.8
- N-H: COC1=C(O)N=N[N]1 + [H] | 84.3
- O-H: COc1[nH]nnc1[O] + [H] | 79.4